Geometry and vibrations of C#CC[C@]12OCC[C@H]1[C@H](O)CCS2, C10H14O2S (calculated, gas phase, Å, at the energy minimum)

Harmonic vibrations (cm^-1): 56, 87, 109, 144, 155, 208, 247, 250, 286, 331, 340, 358, 375, 396, 420, 452, 496, 596, 641, 654, 690, 696, 704, 713, 824, 854, 867, 911, 921, 950, 973, 982, 1038, 1050, 1056, 1075, 1103, 1121, 1148, 1177, 1200, 1219, 1240, 1253, 1274, 1282, 1299, 1319, 1339, 1353, 1380, 1389, 1392, 1404, 1450, 1454, 1472, 1480, 1500, 1531, 2169, 2996, 3023, 3049, 3061, 3065, 3070, 3078, 3097, 3109, 3119, 3121, 3132, 3460, 3806
Zero-point energy: 141.6 kcal/mol
Entropy at 298.15 K (vibrations below 60 cm^-1 counted as 60): 456.8 J/(mol K)
Rotational constants (GHz): 0.890, 0.740, 0.610

27
C#CC[C@]12OCC[C@H]1[C@H](O)CCS2
H -1.0425 -2.0578 -2.3336
C -0.6729 0.2416 0.2368
C 0.8090 -1.0010 -2.1038
H -0.6068 3.2144 1.0507
O 0.8889 1.8861 0.6772
H -2.2710 1.7236 0.2353
H 1.3028 -1.8159 -1.5763
C 0.8205 0.5673 0.1953
H 2.6925 0.2183 1.1369
O -0.6072 -2.1779 0.1453
C -1.1332 -1.0142 -0.4909
S 1.4603 0.5888 -1.5297
H -1.4195 1.5749 -1.3047
H 0.0238 3.2577 -0.6073
H 1.9044 -1.2480 0.5601
C 1.1991 -0.5577 2.3980
H 0.3408 -1.0029 4.4492
C 1.7353 -0.2970 1.0630
C -1.2985 1.5588 -0.2237
H 1.0936 -1.0614 -3.1530
C -0.6979 -1.0982 -1.9437
H -1.1841 -0.3107 -2.5203
H -0.9113 0.1098 1.2974
C 0.7292 -0.8029 3.4815
C -0.2651 2.6060 0.2164
H -0.6619 -2.0598 1.0979
H -2.2281 -1.0419 -0.4538